**Conformers (calculated, gas phase, atoms numbered as in the SMILES, hydrogens last, ±0.004 eV)**

CC(=O)O[C@@H](CC=O)C[C@@H]1CO1:

conformer: shape | ΔE (eV)
1: C1-C2-O4-C5 -179°; C2-O4-C5-C6 156°; O4-C5-C6-C7 -62°; C5-C6-C7-O8 135°; O4-C5-C9-C10 169° | 0.000
2: C1-C2-O4-C5 -175°; C2-O4-C5-C6 140°; O4-C5-C6-C7 -66°; C5-C6-C7-O8 -7°; O4-C5-C9-C10 63° | 0.005
3: C1-C2-O4-C5 -178°; C2-O4-C5-C6 88°; O4-C5-C6-C7 -64°; C5-C6-C7-O8 116°; O4-C5-C9-C10 64° | 0.007
4: C1-C2-O4-C5 177°; C2-O4-C5-C6 79°; O4-C5-C6-C7 -174°; C5-C6-C7-O8 0°; O4-C5-C9-C10 59° | 0.010
5: C1-C2-O4-C5 -180°; C2-O4-C5-C6 77°; O4-C5-C6-C7 64°; C5-C6-C7-O8 -6°; O4-C5-C9-C10 176° | 0.017

CC(=O)O[C@@H](CC=O)C[C@H]1CO1:

1: C1-C2-O4-C5 -180°; C2-O4-C5-C6 155°; O4-C5-C6-C7 -174°; C5-C6-C7-O8 9°; O4-C5-C9-C10 -63° | 0.000
2: C1-C2-O4-C5 179°; C2-O4-C5-C6 79°; O4-C5-C6-C7 -169°; C5-C6-C7-O8 1°; O4-C5-C9-C10 67° | 0.038
3: C1-C2-O4-C5 -176°; C2-O4-C5-C6 90°; O4-C5-C6-C7 -66°; C5-C6-C7-O8 114°; O4-C5-C9-C10 -64° | 0.054
4: C1-C2-O4-C5 -176°; C2-O4-C5-C6 154°; O4-C5-C6-C7 -69°; C5-C6-C7-O8 -7°; O4-C5-C9-C10 161° | 0.055
5: C1-C2-O4-C5 179°; C2-O4-C5-C6 80°; O4-C5-C6-C7 63°; C5-C6-C7-O8 107°; O4-C5-C9-C10 -178° | 0.084

CC(=O)O[C@@H](CC=O)CCCl:

1: C1-C2-O4-C5 179°; C2-O4-C5-C6 79°; O4-C5-C6-C7 -168°; C5-C6-C7-O8 1°; O4-C5-C9-C10 66° | 0.000
2: C1-C2-O4-C5 -172°; C2-O4-C5-C6 137°; O4-C5-C6-C7 -65°; C5-C6-C7-O8 -7°; O4-C5-C9-C10 64° | 0.011
3: C1-C2-O4-C5 178°; C2-O4-C5-C6 80°; O4-C5-C6-C7 -170°; C5-C6-C7-O8 -116°; O4-C5-C9-C10 61° | 0.011
4: C1-C2-O4-C5 178°; C2-O4-C5-C6 76°; O4-C5-C6-C7 59°; C5-C6-C7-O8 4°; O4-C5-C9-C10 61° | 0.018
5: C1-C2-O4-C5 179°; C2-O4-C5-C6 81°; O4-C5-C6-C7 63°; C5-C6-C7-O8 103°; O4-C5-C9-C10 -174° | 0.034

CC(=O)O[C@@H](CC=O)CCF:

1: C1-C2-O4-C5 180°; C2-O4-C5-C6 79°; O4-C5-C6-C7 -176°; C5-C6-C7-O8 6°; O4-C5-C9-C10 -62° | 0.000
2: C1-C2-O4-C5 -179°; C2-O4-C5-C6 89°; O4-C5-C6-C7 -65°; C5-C6-C7-O8 117°; O4-C5-C9-C10 63° | 0.008
3: C1-C2-O4-C5 -180°; C2-O4-C5-C6 157°; O4-C5-C6-C7 -155°; C5-C6-C7-O8 15°; O4-C5-C9-C10 -177° | 0.017
4: C1-C2-O4-C5 -179°; C2-O4-C5-C6 80°; O4-C5-C6-C7 -170°; C5-C6-C7-O8 -115°; O4-C5-C9-C10 66° | 0.026
5: C1-C2-O4-C5 179°; C2-O4-C5-C6 144°; O4-C5-C6-C7 -68°; C5-C6-C7-O8 -9°; O4-C5-C9-C10 61° | 0.048